**Calculated enthalpies of homolysis (isolated molecules, 298.15 K, some bonds left out, from a machine-learned potential, ±0.02 eV)**

CCC(Cl)=C=O

bond: radicals formed; enthalpy of homolysis (eV)
C-Cl: CC[C]=C=O + [Cl] (chlorine atom); 3.393
C-C: [CH3] (methyl radical) + [CH2]C(Cl)=C=O; 3.425
C-H: C[CH]C(Cl)=C=O + [H] (hydrogen atom); 3.851
C-C: [CH2]C (ethyl radical) + O=C=[C]Cl; 3.942
C-H: [CH2]CC(Cl)=C=O + [H] (hydrogen atom); 4.436

N#CCSCC(F)(F)F

C-S: [CH2]C#N + FC(F)(F)C[S]; 2.831
C-S: N#CC[S] + [CH2]C(F)(F)F; 3.316
C-H: N#C[CH]SCC(F)(F)F + [H] (hydrogen atom); 3.771
C-C: [CH2]SCC#N + F[C](F)F; 4.009
C-H: N#CCS[CH]C(F)(F)F + [H] (hydrogen atom); 4.209
C-C: [C]#N + [CH2]SCC(F)(F)F; 4.845
C-F: N#CCSC[C](F)F + [F] (fluorine atom); 5.449

CSC(C)CC(F)(F)F

C-S: C[S] + C[CH]CC(F)(F)F; 3.058
C-S: [CH3] (methyl radical) + CC([S])CC(F)(F)F; 3.232
C-C: CS[CH]CC(F)(F)F + [CH3] (methyl radical); 3.531
C-C: C[CH]SC + [CH2]C(F)(F)F; 3.648
C-H: CS[C](C)CC(F)(F)F + [H] (hydrogen atom); 3.962
C-H: [CH2]SC(C)CC(F)(F)F + [H] (hydrogen atom); 4.053
C-C: [CH2]C(C)SC + F[C](F)F; 4.288
C-H: CSC(C)[CH]C(F)(F)F + [H] (hydrogen atom); 4.337
C-H: [CH2]C(CC(F)(F)F)SC + [H] (hydrogen atom); 4.374
C-F: CSC(C)C[C](F)F + [F] (fluorine atom); 5.497

CC(=O)NC(=O)C=O

C-C: CC(=O)N[C]=O + [CH]=O (formyl radical); 3.335
C-C: [CH3] (methyl radical) + O=[C]NC(=O)C=O; 3.984
C-H: [CH2]C(=O)NC(=O)C=O + [H] (hydrogen atom); 4.237
C-N: CC([NH])=O + O=[C]C=O; 4.368
C-N: C[C]=O (acetyl radical) + [NH]C(=O)C=O; 4.508
N-H: CC(=O)[N]C(=O)C=O + [H] (hydrogen atom); 5.150